## Vibrations (calculated, gas phase, harmonic)

### CP(C)[C@@H]1C=C(CC(=O)O)C1, C8H13O2P

Harmonic vibrations (cm^-1): 34, 48, 50, 100, 136, 171, 184, 193, 239, 259, 298, 326, 374, 392, 460, 521, 608, 646, 657, 695, 729, 749, 820, 842, 876, 892, 900, 915, 943, 966, 969, 990, 1004, 1096, 1153, 1178, 1184, 1211, 1227, 1254, 1306, 1317, 1328, 1334, 1406, 1452, 1462, 1464, 1474, 1478, 1488, 1687, 1818, 3026, 3034, 3041, 3043, 3055, 3096, 3113, 3117, 3120, 3122, 3128, 3190, 3771
Zero-point energy: 5.341 eV
Entropy at 298.15 K (vibrations below 60 cm^-1 counted as 60): 470.8 J/(mol K)
Rotational constants (GHz): 2.002, 0.491, 0.450

### C#Cc1c(Cl)cccc1-c1ccccc1, C14H9Cl

Harmonic vibrations (cm^-1): 52, 57, 85, 129, 139, 199, 234, 278, 292, 349, 400, 403, 413, 494, 539, 558, 589, 599, 628, 632, 652, 658, 710, 753, 772, 795, 810, 821, 859, 922, 938, 989, 993, 1006, 1017, 1043, 1074, 1089, 1102, 1170, 1173, 1201, 1211, 1223, 1283, 1312, 1326, 1356, 1455, 1484, 1486, 1537, 1600, 1625, 1633, 1654, 2166, 3178, 3184, 3189, 3194, 3201, 3204, 3209, 3219, 3462
Zero-point energy: 4.898 eV
Entropy at 298.15 K (vibrations below 60 cm^-1 counted as 60): 463.7 J/(mol K)
Rotational constants (GHz): 1.121, 0.352, 0.283

### C#CC[SiH2]COC, C5H10OSi

Harmonic vibrations (cm^-1): 36, 81, 92, 114, 176, 233, 254, 329, 381, 430, 526, 616, 633, 649, 664, 741, 787, 851, 912, 957, 967, 972, 1159, 1175, 1184, 1195, 1214, 1243, 1330, 1444, 1468, 1488, 1498, 1516, 2166, 2250, 2254, 2972, 2997, 3012, 3048, 3055, 3099, 3138, 3464
Zero-point energy: 3.643 eV
Entropy at 298.15 K (vibrations below 60 cm^-1 counted as 60): 404.8 J/(mol K)
Rotational constants (GHz): 2.914, 1.302, 1.039